Reaction thermochemistry (calculated, isolated molecules, 298.15 K, from a machine-learned potential, ±0.03 eV)

reaction: type, heat of reaction (eV)
O=C(CF)NCCc1ccccc1 + O (water) = NCCc1ccccc1 + O=C(O)CF: hydrolysis of the C(=O)-N bond, 0.477
O=C(CF)NCCc1ccccc1 + O[N+](=O)[O-] (nitric acid) = O=C(CF)NCCc1cccc([N+](=O)[O-])c1 + O (water): nitration of the aromatic ring with nitric acid, -1.334
O=C(CF)NCCc1ccccc1 + ClCl (chlorine) = O=C(CF)NCC(Cl)c1ccccc1 + Cl (hydrogen chloride): chlorination of a saturated carbon, -1.294
O=C(CF)NCCc1ccccc1 + ClCl (chlorine) = O=C(CF)NCCc1ccccc1Cl + Cl (hydrogen chloride): chlorination of the aromatic ring, -1.309
O=C(CF)NCF + C (methane) = CCF + O=CNCF: exchange of groups with methane, 0.295
O=C(CF)NCF + ClCl (chlorine) = O=C(CF)NC(F)Cl + Cl (hydrogen chloride): chlorination of a saturated carbon, -1.242
O=C(CF)NCF + O (water) = NCF + O=C(O)CF: hydrolysis of the C(=O)-N bond, 0.205
O=C(CF)NCF + C (methane) = CC(=O)NCF + CF (fluoromethane): exchange of groups with methane, 0.172
O=C(CF)NC[N+](=O)[O-] + C (methane) = CC(=O)NC[N+](=O)[O-] + CF (fluoromethane): exchange of groups with methane, 0.143
O=C(CF)NC[N+](=O)[O-] + ClCl (chlorine) = O=C(CF)NC(Cl)[N+](=O)[O-] + Cl (hydrogen chloride): chlorination of a saturated carbon, -1.003
O=C(CF)NC[N+](=O)[O-] + 3 [H][H] (hydrogen) = NCNC(=O)CF + 2 O (water): reduction of the nitro group with hydrogen, -4.655
O=C(CF)NC[N+](=O)[O-] + C (methane) = CCF + O=CNC[N+](=O)[O-]: exchange of groups with methane, 0.298